Computed bond dissociation enthalpies (gas phase, 298.15 K, some bonds left out, from a machine-learned potential, ±0.5 kcal/mol)

C=Cc1nccc([N+](=O)[O-])n1:

| bond | radicals formed | bond dissociation enthalpy (kcal/mol) |
| --- | --- | --- |
| C-C | [CH]=C + O=[N+]([O-])c1ccn[c]n1 | 117.3 |
| C-H | [CH]=Cc1nccc([N+](=O)[O-])n1 + [H] | 112.8 |
| C-H | C=[C]c1nccc([N+](=O)[O-])n1 + [H] | 113.1 |
| C-H | C=Cc1n[c]cc([N+](=O)[O-])n1 + [H] | 107.9 |
| C-H | C=Cc1nc[c]c([N+](=O)[O-])n1 + [H] | 117.1 |
| C-N | C=Cc1n[c]ccn1 + O=[N+][O-] | 63.7 |

CC(O)OS(C)(=O)=O:

| bond | radicals formed | bond dissociation enthalpy (kcal/mol) |
| --- | --- | --- |
| C-C | [CH3] + CS(=O)(=O)O[CH]O | 93.5 |
| C-O | C[CH]OS(C)(=O)=O + [OH] | 102.7 |
| C-O | C[CH]O + CS([O])(=O)=O | 93.7 |
| O-S | CC([O])O + C[S](=O)=O | 82.0 |
| C-S | CC(O)O[S](=O)=O + [CH3] | 78.7 |
| C-H | [CH2]C(O)OS(C)(=O)=O + [H] | 104.2 |
| C-H | C[C](O)OS(C)(=O)=O + [H] | 96.4 |
| O-H | CC([O])OS(C)(=O)=O + [H] | 107.3 |
| C-H | [CH2]S(=O)(=O)OC(C)O + [H] | 104.6 |

CC(C)(C)C=CS:

| bond | radicals formed | bond dissociation enthalpy (kcal/mol) |
| --- | --- | --- |
| C-C | [CH3] + C[C](C)C=CS | 71.0 |
| C-C | C[C](C)C + [CH]=CS | 97.9 |
| C-S | [CH]=CC(C)(C)C + [SH] | 86.0 |
| C-H | [CH2]C(C)(C)C=CS + [H] | 102.3 |
| C-H | CC(C)(C)[C]=CS + [H] | 108.4 |
| C-H | CC(C)(C)C=[C]S + [H] | 103.9 |
| S-H | CC(C)(C)C=C[S] + [H] | 79.4 |

COP(=O)(OC)OCC(=O)CCO:

| bond | radicals formed | bond dissociation enthalpy (kcal/mol) |
| --- | --- | --- |
| C-O | [CH3] + COP([O])(=O)OCC(=O)CCO | 93.1 |
| O-P | C[O] + CO[P](=O)OCC(=O)CCO | 113.6 |
| O-P | CO[P](=O)OC + [O]CC(=O)CCO | 115.0 |
| C-O | COP([O])(=O)OC + [CH2]C(=O)CCO | 86.7 |
| C-C | [CH2]OP(=O)(OC)OC + O=[C]CCO | 86.0 |
| C-C | COP(=O)(OC)OC[C]=O + [CH2]CO | 89.6 |
| C-C | [CH2]C(=O)COP(=O)(OC)OC + [CH2]O | 85.7 |
| C-O | [CH2]CC(=O)COP(=O)(OC)OC + [OH] | 99.0 |
| C-H | [CH2]OP(=O)(OC)OCC(=O)CCO + [H] | 101.5 |
| C-H | COP(=O)(OC)O[CH]C(=O)CCO + [H] | 92.3 |
| C-H | COP(=O)(OC)OCC(=O)[CH]CO + [H] | 95.2 |
| C-H | COP(=O)(OC)OCC(=O)C[CH]O + [H] | 95.6 |
| O-H | COP(=O)(OC)OCC(=O)CC[O] + [H] | 109.7 |

CC(=O)Oc1cccc(S(=O)(=O)NCN)c1:

| bond | radicals formed | bond dissociation enthalpy (kcal/mol) |
| --- | --- | --- |
| C-C | [CH3] + NCNS(=O)(=O)c1cccc(O[C]=O)c1 | 96.6 |
| C-O | C[C]=O + NCNS(=O)(=O)c1cccc([O])c1 | 79.3 |
| C-O | CC([O])=O + NCNS(=O)(=O)c1c[c]ccc1 | 101.3 |
| C-S | CC(=O)Oc1c[c]ccc1 + NCN[S](=O)=O | 84.6 |
| N-S | CC(=O)Oc1cccc([S](=O)=O)c1 + [NH]CN | 74.7 |
| C-N | CC(=O)Oc1cccc(S([NH])(=O)=O)c1 + [CH2]N | 86.3 |
| C-N | [CH2]NS(=O)(=O)c1cccc(OC(C)=O)c1 + [NH2] | 84.4 |
| C-H | [CH2]C(=O)Oc1cccc(S(=O)(=O)NCN)c1 + [H] | 98.6 |
| C-H | CC(=O)Oc1[c]ccc(S(=O)(=O)NCN)c1 + [H] | 115.1 |
| C-H | CC(=O)Oc1c[c]cc(S(=O)(=O)NCN)c1 + [H] | 113.4 |
| C-H | CC(=O)Oc1cc[c]c(S(=O)(=O)NCN)c1 + [H] | 115.8 |
| N-H | CC(=O)Oc1cccc(S(=O)(=O)[N]CN)c1 + [H] | 102.1 |
| C-H | CC(=O)Oc1cccc(S(=O)(=O)N[CH]N)c1 + [H] | 91.3 |
| N-H | CC(=O)Oc1cccc(S(=O)(=O)NC[NH])c1 + [H] | 103.1 |
| C-H | CC(=O)Oc1[c]c(S(=O)(=O)NCN)ccc1 + [H] | 115.2 |

CC(CN)CCC1CC1:

| bond | radicals formed | bond dissociation enthalpy (kcal/mol) |
| --- | --- | --- |
| C-C | [CH3] + NC[CH]CCC1CC1 | 88.2 |
| C-C | C[CH]CCC1CC1 + [CH2]N | 80.1 |
| C-N | [CH2]C(C)CCC1CC1 + [NH2] | 85.4 |
| C-C | C[CH]CN + [CH2]CC1CC1 | 87.6 |
| C-C | [CH2]C(C)CN + [CH2]C1CC1 | 85.7 |
| C-C | [CH2]CC(C)CN + [CH]1CC1 | 97.9 |
| C-H | [CH2]C(CN)CCC1CC1 + [H] | 101.2 |
| C-H | C[C](CN)CCC1CC1 + [H] | 96.5 |
| C-H | CC([CH]N)CCC1CC1 + [H] | 92.3 |
| N-H | CC(C[NH])CCC1CC1 + [H] | 98.9 |
| C-H | CC([CH]CC1CC1)CN + [H] | 98.7 |
| C-H | CC(CN)C[CH]C1CC1 + [H] | 96.5 |
| C-H | CC(CN)CC[C]1CC1 + [H] | 105.9 |
| C-H | CC(CN)CCC1[CH]C1 + [H] | 108.7 |

COCNC(=O)C(C[N+](=O)[O-])N(C)C:

| bond | radicals formed | bond dissociation enthalpy (kcal/mol) |
| --- | --- | --- |
| C-O | [CH3] + CN(C)C(C[N+](=O)[O-])C(=O)NC[O] | 83.3 |
| C-O | C[O] + [CH2]NC(=O)C(C[N+](=O)[O-])N(C)C | 80.5 |
| C-N | [CH2]OC + CN(C)C(C[N+](=O)[O-])C([NH])=O | 98.6 |
| C-N | COC[NH] + CN(C)C([C]=O)C[N+](=O)[O-] | 98.8 |
| C-C | COCN[C]=O + CN(C)[CH]C[N+](=O)[O-] | 76.8 |
| C-C | COCNC(=O)[CH]N(C)C + [CH2][N+](=O)[O-] | 77.6 |
| C-N | COCNC(=O)[CH]C[N+](=O)[O-] + C[N]C | 75.3 |
| C-N | C[N]C(C[N+](=O)[O-])C(=O)NCOC + [CH3] | 80.8 |
| C-H | [CH2]OCNC(=O)C(C[N+](=O)[O-])N(C)C + [H] | 94.6 |
| C-H | CO[CH]NC(=O)C(C[N+](=O)[O-])N(C)C + [H] | 92.7 |
| N-H | COC[N]C(=O)C(C[N+](=O)[O-])N(C)C + [H] | 112.2 |
| C-H | COCNC(=O)[C](C[N+](=O)[O-])N(C)C + [H] | 85.6 |
| C-H | COCNC(=O)C([CH][N+](=O)[O-])N(C)C + [H] | 96.9 |
| C-H | [CH2]N(C)C(C[N+](=O)[O-])C(=O)NCOC + [H] | 92.9 |